# Conformers, computed (isolated molecules, atoms numbered as in the SMILES, hydrogens last, ±0.4 kJ/mol)

## CC1([C@@H]2CO2)OCCO1

{"conformer": "1", "shape": "C1-C2-C3-C4 -92°", "energy_above_the_lowest_kj_per_mol": 0.0}
{"conformer": "2", "shape": "C1-C2-C3-C4 128°", "energy_above_the_lowest_kj_per_mol": 4.1}
{"conformer": "3", "shape": "C1-C2-C3-C4 30°", "energy_above_the_lowest_kj_per_mol": 8.0}

## CC1(CC(=O)O)OCCO1

{"conformer": "1", "shape": "C1-C2-C3-C4 -58°; C2-C3-C4-O5 134°; C3-C4-O6-H16 6°; hydrogen bond O6-H···O10 1.85 Å", "energy_above_the_lowest_kj_per_mol": 0.0}
{"conformer": "2", "shape": "C1-C2-C3-C4 173°; C2-C3-C4-O5 31°; C3-C4-O6-H16 -178°", "energy_above_the_lowest_kj_per_mol": 0.4}
{"conformer": "3", "shape": "C1-C2-C3-C4 82°; C2-C3-C4-O5 104°; C3-C4-O6-H16 178°", "energy_above_the_lowest_kj_per_mol": 0.5}
{"conformer": "4", "shape": "C1-C2-C3-C4 -175°; C2-C3-C4-O5 132°; C3-C4-O6-H16 6°; hydrogen bond O6-H···O7 1.84 Å", "energy_above_the_lowest_kj_per_mol": 1.3}
{"conformer": "5", "shape": "C1-C2-C3-C4 -180°; C2-C3-C4-O5 133°; C3-C4-O6-H16 7°; hydrogen bond O6-H···O10 1.82 Å", "energy_above_the_lowest_kj_per_mol": 2.1}

## CC1(Cc2ccccc2)OCCO1

{"conformer": "1", "shape": "C1-C2-C3-C4 -175°; C2-C3-C4-C5 91°", "energy_above_the_lowest_kj_per_mol": 0.0}
{"conformer": "2", "shape": "C1-C2-C3-C4 52°; C2-C3-C4-C5 75°", "energy_above_the_lowest_kj_per_mol": 5.6}
{"conformer": "3", "shape": "C1-C2-C3-C4 -60°; C2-C3-C4-C5 104°", "energy_above_the_lowest_kj_per_mol": 6.6}

## CC1(O)OCCO1

{"conformer": "1", "shape": "C1-C2-O3-H11 75°", "energy_above_the_lowest_kj_per_mol": 0.0}
{"conformer": "2", "shape": "C1-C2-O3-H11 -165°", "energy_above_the_lowest_kj_per_mol": 0.4}

## CC1(OC(F)(F)F)OCCO1

{"conformer": "1", "shape": "C1-C2-O3-C4 92°; C2-O3-C4-F5 -166°", "energy_above_the_lowest_kj_per_mol": 0.0}
{"conformer": "2", "shape": "C1-C2-O3-C4 49°; C2-O3-C4-F5 164°", "energy_above_the_lowest_kj_per_mol": 4.2}

## COCC1(C)OCCO1

{"conformer": "1", "shape": "C1-O2-C3-C4 -76°; O2-C3-C4-C5 -44°", "energy_above_the_lowest_kj_per_mol": 0.0}
{"conformer": "2", "shape": "C1-O2-C3-C4 -179°; O2-C3-C4-C5 -49°", "energy_above_the_lowest_kj_per_mol": 0.4}
{"conformer": "3", "shape": "C1-O2-C3-C4 179°; O2-C3-C4-C5 -176°", "energy_above_the_lowest_kj_per_mol": 0.5}
{"conformer": "4", "shape": "C1-O2-C3-C4 -76°; O2-C3-C4-C5 -50°", "energy_above_the_lowest_kj_per_mol": 1.8}
{"conformer": "5", "shape": "C1-O2-C3-C4 -98°; O2-C3-C4-C5 -178°", "energy_above_the_lowest_kj_per_mol": 2.0}